Heats of reaction, calculated (isolated molecules, 298.15 K, ±0.5 to 1.1 kcal/mol)

{"reaction": "CC(=O)N[SiH2]CCN + O → CC(=O)O + NCC[SiH2]N", "heat_of_reaction_kcal_per_mol": 3.1, "delta_g_kcal_per_mol": 1.8, "log10_k": -1.3}
{"reaction": "CC(N)c1ccco1 + ClCl → CC(N)c1ccc(Cl)o1 + Cl", "heat_of_reaction_kcal_per_mol": -26.7, "delta_g_kcal_per_mol": -26.2, "log10_k": 19.2}
{"reaction": "CC(C)(C)C1CC(N)CCC1=O + C → CC(C)C + CC1CC(N)CCC1=O", "heat_of_reaction_kcal_per_mol": 1.7, "delta_g_kcal_per_mol": -0.7, "log10_k": 0.5}
{"reaction": "N#CCC1CCSC1 + OO → N#CCC1CCS(=O)C1 + O", "heat_of_reaction_kcal_per_mol": -51.2, "delta_g_kcal_per_mol": -50.2, "log10_k": 36.8}
{"reaction": "NCC(=O)Cc1ccccc1 + O[N+](=O)[O-] → NCC(=O)Cc1ccc([N+](=O)[O-])cc1 + O", "heat_of_reaction_kcal_per_mol": -30.1, "delta_g_kcal_per_mol": -28.6, "log10_k": 21.0}
{"reaction": "OB(O)N(CC(F)(F)C(O)c1ccc[nH]1)c1nnno1 + ClCl → OB(O)N(c1nnno1)C(Cl)C(F)(F)C(O)c1ccc[nH]1 + Cl", "heat_of_reaction_kcal_per_mol": -17.2, "delta_g_kcal_per_mol": -17.9, "log10_k": 13.1}
{"reaction": "O=CN1CCC(c2ccccc2)C1 + ClCl → O=CN1CC(Cl)C(c2ccccc2)C1 + Cl", "heat_of_reaction_kcal_per_mol": -29.5, "delta_g_kcal_per_mol": -28.9, "log10_k": 21.1}
{"reaction": "NCCC(=S)CCl + C → CC(=S)CCl + CCN", "heat_of_reaction_kcal_per_mol": 3.8, "delta_g_kcal_per_mol": 1.0, "log10_k": -0.7}